# Tautomers (computed, isolated molecules, 298.15 K, from a machine-learned potential, ±1.5 kJ/mol)

| tautomer A | tautomer B | ΔH (A to B) (kJ/mol) | ΔG (A to B) (kJ/mol) |
| --- | --- | --- | --- |
| CSCNS(=O)(=O)COC(C)=O | C=C(O)OCS(=O)(=O)NCSC | 114 | 117 |
| CSC(=O)CS | CSC(O)C=S | 81 | 85 |
| CSC(=O)CS | CSC(O)=CS | 63 | 64 |
| O=C1C=C(S)C(=O)O1 | O=C1OC(O)=CC1=S | 78 | 78 |
| O=C1C=C(S)C(=O)O1 | O=C1CC(=S)C(=O)O1 | 40 | 38 |